Geometry (computed, gas phase, Å, at the energy minimum)

O=C(NCF)OC[N+](=O)[O-], C3H5FN2O4:

Rotational constants (GHz): 4.312, 0.592, 0.583

15
O=C(NCF)OC[N+](=O)[O-]
H -0.07 0.76 2.85
O 2.30 -0.00 1.12
H -0.44 0.58 -3.41
O -0.18 0.72 0.85
H -0.41 -1.02 -2.59
C -0.81 -0.02 -2.58
H -0.53 1.60 -1.26
O -0.30 -1.32 -0.14
O 1.99 -0.66 3.17
C 0.14 0.08 2.03
H -0.35 -0.88 2.14
C -0.31 -0.13 -0.22
N -0.46 0.60 -1.36
F -2.18 -0.10 -2.71
N 1.62 -0.21 2.10

COP(=O)(/C=C/O)OC, C4H9O4P:

Rotational constants (GHz): 2.037, 0.955, 0.780

18
COP(=O)(/C=C/O)OC
O -0.18 0.87 1.15
C 1.24 -0.77 -0.45
H 1.18 -0.13 -2.46
O -1.10 -1.31 0.55
H 1.26 2.22 0.50
H -3.05 -0.76 0.08
C 1.73 -0.64 -1.69
O -0.99 0.55 -1.26
H 3.37 -1.55 -1.40
C 0.25 2.21 0.90
H -2.84 -2.10 1.24
O 2.93 -1.09 -2.12
C -2.48 -1.12 0.93
P -0.35 -0.09 -0.11
H 0.23 2.72 1.85
H -0.42 2.70 0.19
H -2.55 -0.42 1.76
H 1.78 -1.29 0.33

COP(=O)(/C=C\O)OC, C4H9O4P:

Rotational constants (GHz): 1.983, 1.148, 0.927

18
COP(=O)(/C=C\O)OC
P -0.14 -0.13 0.20
H 1.32 -1.13 2.50
H -1.54 -0.75 -1.76
O -2.15 -0.07 -2.12
H 0.13 -2.32 1.91
C 2.06 0.55 -0.98
H -0.18 -1.43 3.42
H 2.11 -0.41 -1.49
O 1.35 0.40 0.26
C 0.26 -1.38 2.43
C -2.02 1.02 -1.36
H 3.05 0.89 -0.72
H -1.20 2.12 0.23
C -1.20 1.18 -0.30
H -2.67 1.82 -1.68
O -0.31 -1.31 -0.67
O -0.44 -0.34 1.73
H 1.56 1.28 -1.61

CC(=O)OCC(=N)c1ccco1, C8H9NO3:

Rotational constants (GHz): 2.705, 0.432, 0.374

21
CC(=O)OCC(=N)c1ccco1
H 2.87 -3.27 -0.64
H -0.33 -1.44 -1.72
C -2.95 1.21 -0.25
H -2.08 3.13 2.28
C 0.62 -0.13 0.19
O -1.24 1.64 1.12
H -3.53 0.77 -1.04
H -4.28 2.75 0.71
C -3.34 2.24 0.66
H 1.11 0.85 0.12
O 1.41 -1.12 -0.46
H 3.46 -2.07 -1.77
O 3.08 -0.61 0.95
N -1.10 -0.82 -1.46
C -0.73 -0.09 -0.48
C 2.66 -1.27 0.03
H 4.40 -2.43 -0.30
C -1.67 0.88 0.07
H 0.52 -0.36 1.25
C 3.40 -2.33 -0.71
C -2.26 2.46 1.46

C[C@H]1CCN[C@@](F)(C(=O)NC2CSC2)CN1, C10H18FN3OS:

Rotational constants (GHz): 1.460, 0.188, 0.182

34
C[C@H]1CCN[C@@](F)(C(=O)NC2CSC2)CN1
N -0.43 1.28 1.94
H -0.61 -2.84 -2.97
H 1.46 -2.44 -4.34
H -1.41 1.68 4.39
H 0.62 -1.37 1.42
C -0.17 -0.19 0.01
F -1.55 -0.43 0.36
H -1.62 -1.26 -1.86
C -0.16 2.44 2.76
H -0.58 4.46 1.87
H 1.45 -0.76 -3.81
C 0.82 -1.62 -4.00
N 0.63 -1.27 0.41
N -0.79 -0.91 -2.30
H -2.03 3.46 2.20
C 0.07 -2.01 -2.73
H -0.55 -2.90 -0.29
H 1.05 -3.27 0.33
H 0.84 0.31 -1.80
H 0.28 1.98 4.90
C -1.01 3.70 2.52
H 1.95 -1.88 -1.66
H -0.74 1.04 -1.61
C -0.52 2.29 4.24
C 0.49 -2.56 -0.27
C -0.18 0.11 -1.48
O 1.20 1.73 0.42
H -1.30 0.79 2.04
S -0.96 4.07 4.31
C 1.06 -2.52 -1.67
H 0.89 2.69 2.64
H 1.40 -3.51 -1.96
H 0.12 -1.37 -4.79
C 0.27 1.06 0.80